Computed geometry (gas phase, Å, at the energy minimum)

20
C9H8F2O
C -0.357 1.271 -0.583
C -2.041 0.488 0.936
H 2.345 -0.631 0.513
H 1.161 -0.140 -1.116
C -0.211 -0.976 0.318
H -2.014 2.462 0.077
H -1.796 -1.514 1.659
C 0.285 0.039 -0.505
C 0.184 2.328 -1.501
O 2.756 -1.501 0.515
F -0.126 3.566 -1.039
H -0.145 -3.156 0.544
C -1.393 -0.735 1.027
H -0.197 2.254 -2.520
C -1.523 1.502 0.137
C 1.794 -2.454 0.528
H 2.219 -3.440 0.638
C 0.469 -2.272 0.448
F 1.540 2.249 -1.570
H -2.949 0.659 1.496
SMILES: O/C=C\c1cccc(C(F)F)c1

32
C10H20SSi
C -4.038 -0.438 0.756
H 3.682 1.733 -1.569
H 2.059 2.042 -2.181
H -1.192 0.370 -2.167
H -0.006 -2.309 0.241
C 1.709 1.642 1.040
C 3.182 -0.925 0.278
H 1.012 2.422 0.726
H 0.565 -1.050 -1.660
H 3.371 -1.668 -0.499
H 2.902 0.560 -2.630
H 1.302 1.173 1.938
C -1.750 -0.971 0.188
H 4.142 -0.489 0.561
C -1.738 0.519 -0.094
H 2.644 2.130 1.319
H 0.072 -0.925 1.326
H -4.662 -0.057 1.560
C -0.728 0.647 -1.220
H -4.638 -1.099 0.134
C -0.264 -1.256 0.338
H -2.436 -0.696 2.200
H -0.343 1.662 -1.326
H 2.784 -1.447 1.150
S -3.477 0.971 -0.298
Si 2.002 0.395 -0.324
H -2.109 -1.464 -0.724
C 0.370 -0.397 -0.805
C -2.785 -1.162 1.276
H -3.010 -2.208 1.487
H -1.347 1.032 0.791
C 2.728 1.262 -1.812
SMILES: C[Si](C)(C)[C@H]1C[C@H]2CCS[C@@H]2C1

32
C10H20SSi
H 2.458 0.277 2.214
H -2.778 -0.786 -1.664
H 3.264 -2.466 1.184
H -1.472 -0.397 -2.784
H 1.012 1.695 0.890
H 1.226 0.028 -1.420
Si -1.421 1.109 -0.813
C -0.492 2.506 -1.643
H 0.545 -1.550 -1.074
H 1.406 -3.767 2.039
C 2.059 -0.873 0.371
H 0.294 2.137 -2.304
H -0.087 1.095 2.137
H 0.259 -2.949 0.966
C 0.535 0.795 1.295
H 2.382 -2.925 -0.279
H -0.831 -0.721 0.689
H -3.443 2.429 -0.245
C 0.885 -0.622 -0.611
H -2.917 0.611 -2.731
S 0.989 -1.526 2.780
H -0.030 3.171 -0.912
H -3.289 1.029 0.815
C -2.221 0.035 -2.119
C 2.322 -2.350 0.647
H 2.966 -0.396 -0.002
H -2.287 2.453 1.085
C -2.731 1.821 0.314
C 1.183 -2.831 1.533
C 1.627 -0.197 1.693
H -1.174 3.107 -2.248
C -0.238 0.059 0.196
SMILES: C[Si](C)(C)[C@H]1C[C@@H]2CCS[C@@H]2C1

34
C17H14N2O
O 1.669 -2.024 -0.559
H -0.966 -5.972 -0.709
C -2.755 -1.697 -2.930
C 1.306 2.223 2.043
C -1.058 -0.311 -1.926
N -2.825 -4.017 -2.487
C -1.046 -2.686 -1.466
C 0.774 -1.199 -0.497
C 2.396 1.545 1.493
C -2.189 -0.465 -2.761
H -3.623 -1.856 -3.553
H 3.052 -0.094 0.261
C 2.210 0.447 0.669
N -2.370 -5.097 -1.925
C 1.510 3.439 2.902
H 3.400 1.879 1.725
H 2.456 3.350 3.437
H -0.834 2.276 2.175
H 0.721 3.489 3.653
C -2.195 -2.824 -2.278
H -2.600 0.401 -3.259
H 0.556 4.847 1.559
C -0.578 -3.871 -0.872
H 2.293 4.693 1.317
C -0.481 -1.385 -1.289
C 1.509 4.723 2.072
H 0.300 -3.875 -0.247
H -0.624 0.672 -1.801
C -0.175 0.686 0.899
H -1.179 0.345 0.687
C 0.021 1.773 1.741
C 0.920 0.015 0.354
C -1.269 -5.026 -1.132
H 1.674 5.595 2.703
SMILES: CCc1ccc(C(=O)c2cccc3nnccc23)cc1

17
C5H8O3Si
C -1.382 0.235 -0.473
C -0.887 1.642 -0.268
H -1.905 -0.094 0.422
H -0.555 -1.706 -1.003
O -2.356 2.058 1.584
H -0.920 3.398 1.071
C -0.219 -0.684 -0.811
C -1.431 2.435 0.912
H -2.098 0.252 -1.296
Si 2.259 -1.952 0.269
C 0.804 -0.700 0.304
H 3.307 -1.466 1.175
H 0.293 -0.349 -1.717
O 0.705 0.077 1.239
H 1.732 -3.255 0.718
H 2.759 -2.088 -1.113
O -0.105 2.193 -1.012
SMILES: O=CC(=O)CCC(=O)[SiH3]

15
C4H3F4NO3
O -2.260 1.673 -1.900
C -1.149 0.337 -0.425
F 1.127 0.337 -1.284
O 0.829 0.797 0.901
N -1.626 0.636 -1.782
F 2.327 0.884 2.452
F 2.553 -0.623 0.927
C 1.684 0.055 1.661
H -0.742 -1.478 0.796
H -0.480 -1.667 -1.024
O -1.354 -0.142 -2.679
H -1.718 0.859 0.325
C 0.319 0.181 -0.226
C -0.536 -1.024 -0.158
F 1.025 -0.823 2.416
SMILES: O=[N+]([O-])[C@H]1C[C@]1(F)OC(F)(F)F